Heats of reaction (calculated, isolated molecules, 298.15 K, ±0.5 to 1.2 kcal/mol):

reaction                                                                             type                                reaction enthalpy (kcal/mol)  Gibbs energy of reaction (kcal/mol)  log10 K
CP(C)C1(NC(=O)c2cccc3c2CCCCN3)CCCCC1 + O = CP(C)C1(N)CCCCC1 + O=C(O)c1cccc2c1CCCCN2  hydrolysis of the C(=O)-N bond      3.9                           1.6                                  -1.1
OCc1cc2ccccc2o1 + ClCl = OC(Cl)c1cc2ccccc2o1 + Cl                                    chlorination of a saturated carbon  -31.4                         -30.6                                22.4
COC(N)(CS)OC + C = COC(C)(N)OC + CS                                                  exchange of groups with methane     3.7                           1.9                                  -1.4
CN(C)CC(O)C#N = CN(C)CC(=O)C#N + [H][H]                                              loss of hydrogen from the alcohol   22.4                          13.0                                 -9.5
FC1CN=NN1 + ClCl = FC1(Cl)CN=NN1 + Cl                                                chlorination of a saturated carbon  -26.6                         -26.0                                19.1
O=C(O)c1cccc(CC(F)F)c1 + ClCl = O=C(O)c1cccc(CC(F)(F)Cl)c1 + Cl                      chlorination of a saturated carbon  -29.9                         -28.7                                21.1